Computed positions (nm), a relaxed molecule. Atoms in no particular order

Positions:
H1 0.2320 -0.0382 -0.3551
C2 0.1221 0.0287 -0.1881
C3 -0.1957 -0.0312 0.2530
C4 0.2228 0.0497 -0.2917
H5 -0.2236 0.0743 0.2514
H6 -0.1251 0.0776 0.0117
C7 0.0383 0.0119 -0.1030
C8 0.0076 -0.0333 0.1381
H9 -0.1230 -0.0941 -0.0202
H10 0.1961 0.1343 -0.3546
H11 0.1160 -0.0420 0.1371
H12 -0.2330 -0.0742 0.3455
C13 -0.0589 -0.0089 0.0039
H14 0.3200 0.0698 -0.2471
H15 -0.2452 -0.0807 0.1690
N16 -0.0508 -0.0438 0.2502

Bonds of each atom but hydrogen, with their lengths:
C2: C4 0.1460, C7 0.1206
C3: H5 0.1091, H12 0.1086, H15 0.1093, N16 0.1455
C4: H1 0.1088, C2 0.1460, H10 0.1087, H14 0.1088
C7: C2 0.1206, C13 0.1460
C8: H11 0.1088, C13 0.1517, N16 0.1268
C13: H6 0.1092, C7 0.1460, C8 0.1517, H9 0.1093
N16: C3 0.1455, C8 0.1268

Double bond: C8=N16
Triple bond: C2#C7

SMILES: CC#CC/C=N\C

Atoms in the order of the SMILES: C4, C2, C7, C13, C8, N16, C3